## Isomers, calculated (isolated molecules, 298.15 K, machine-learned potential, ±0.009 eV)

### C12H19N3O2

isomer	ΔH relative to the lowest isomer listed (eV)
C#C[C@H]1CC[C@H]2C[C@@](N)(CO)N[C@H](C(N)=O)[C@H]21	0.000
C#C[C@H]1CC[C@H]2C[C@@](N)(CO)N[C@@H](C(N)=O)[C@@H]21	0.009
C#C[C@H]1CC[C@H]2C[C@](N)(CO)N[C@@H](C(N)=O)[C@@H]21	0.021
C#C[C@H]1CC[C@H]2C[C@](N)(CO)N[C@@H](C(N)=O)[C@H]21	0.083

### C10H13N

isomer	ΔH relative to the lowest isomer listed (eV)
C/C=N/Cc1ccc(C)cc1	0.000
C/C=N\Cc1ccc(C)cc1	0.154

### C9H18O2

isomer	ΔH relative to the lowest isomer listed (eV)
CCO[C@H]1CCCC[C@@H](O)C1	0.000
CCO[C@H]1CCCC[C@H](O)C1	0.040